## Conformers, calculated (isolated molecules, atoms numbered as in the SMILES, hydrogens last, ±0.004 eV)

### CCO[C@H](C)Oc1nnc2cc(C(=O)Nc3nncs3)ccc2n1

| conformer | shape | energy above the lowest (eV) |
| --- | --- | --- |
| 1 | C1-C2-O3-C4 80°; C2-O3-C4-C5 -169°; O3-C4-O6-C7 -157°; C4-O6-C7-N8 177°; C11-C12-C13-O14 162° | 0.000 |
| 2 | C1-C2-O3-C4 167°; C2-O3-C4-C5 51°; O3-C4-O6-C7 -68°; C4-O6-C7-N8 -18°; C11-C12-C13-O14 -158° | 0.048 |
| 3 | C1-C2-O3-C4 73°; C2-O3-C4-C5 -172°; O3-C4-O6-C7 -106°; C4-O6-C7-N8 -178°; C11-C12-C13-O14 21° | 0.053 |
| 4 | C1-C2-O3-C4 -103°; C2-O3-C4-C5 -173°; O3-C4-O6-C7 -156°; C4-O6-C7-N8 -7°; C11-C12-C13-O14 17° | 0.083 |
| 5 | C1-C2-O3-C4 -86°; C2-O3-C4-C5 -89°; O3-C4-O6-C7 -74°; C4-O6-C7-N8 171°; C11-C12-C13-O14 -159° | 0.087 |

### O=C1C[C@H](c2ccco2)C(=O)N1

| conformer | shape | energy above the lowest (eV) |
| --- | --- | --- |
| 1 | C3-C4-C5-C6 127° | 0.000 |
| 2 | C3-C4-C5-C6 -129° | 0.007 |

### C#C[C@H](C=C)O/C=C/CC(C)=O

| conformer | shape | energy above the lowest (eV) |
| --- | --- | --- |
| 1 | C2-C3-C4-C5 5°; C2-C3-O6-C7 -74°; C3-O6-C7-C8 4°; C7-C8-C9-C10 124°; C8-C9-C10-C11 -173° | 0.000 |
| 2 | C2-C3-C4-C5 5°; C2-C3-O6-C7 -73°; C3-O6-C7-C8 3°; C7-C8-C9-C10 115°; C8-C9-C10-C11 -84° | 0.006 |
| 3 | C2-C3-C4-C5 -127°; C2-C3-O6-C7 -74°; C3-O6-C7-C8 4°; C7-C8-C9-C10 125°; C8-C9-C10-C11 -171° | 0.015 |
| 4 | C2-C3-C4-C5 117°; C2-C3-O6-C7 -71°; C3-O6-C7-C8 1°; C7-C8-C9-C10 -107°; C8-C9-C10-C11 -47° | 0.018 |
| 5 | C2-C3-C4-C5 116°; C2-C3-O6-C7 -72°; C3-O6-C7-C8 3°; C7-C8-C9-C10 106°; C8-C9-C10-C11 63° | 0.045 |

### CC(=O)CNC(=O)OCO

| conformer | shape | energy above the lowest (eV) |
| --- | --- | --- |
| 1 | C1-C2-C4-N5 -179°; C2-C4-N5-C6 180°; C4-N5-C6-O7 -1°; N5-C6-O8-C9 178°; C6-O8-C9-O10 68°; hydrogen bond O10-H···O7 2.17 Å | 0.000 |
| 2 | C1-C2-C4-N5 171°; C2-C4-N5-C6 -87°; C4-N5-C6-O7 -15°; N5-C6-O8-C9 -179°; C6-O8-C9-O10 -68°; hydrogen bond O10-H···O7 2.19 Å | 0.045 |
| 3 | C1-C2-C4-N5 179°; C2-C4-N5-C6 -177°; C4-N5-C6-O7 178°; N5-C6-O8-C9 -178°; C6-O8-C9-O10 -68°; hydrogen bond O10-H···O7 2.17 Å | 0.057 |
| 4 | C1-C2-C4-N5 31°; C2-C4-N5-C6 -93°; C4-N5-C6-O7 -1°; N5-C6-O8-C9 179°; C6-O8-C9-O10 68°; hydrogen bond O10-H···O7 2.19 Å | 0.085 |
| 5 | C1-C2-C4-N5 -27°; C2-C4-N5-C6 93°; C4-N5-C6-O7 -4°; N5-C6-O8-C9 178°; C6-O8-C9-O10 68°; hydrogen bond O10-H···O7 2.20 Å | 0.087 |